Reaction energies (computed, isolated molecules, 298.15 K, ±3 kJ/mol):

| reaction | heat of reaction (kJ/mol) | ΔG (kJ/mol) |
| --- | --- | --- |
| CC(=O)NCNC(=O)OCNC(C)=O + ClCl → CC(=O)NCOC(=O)NCNC(=O)CCl + Cl | -111.7 | -103.3 |
| CC(=O)NCNC(=O)OCNC(C)=O + O → CC(=O)NCNC(=O)OCN + CC(=O)O | 17.9 | 9.5 |
| CC(=O)NCNC(=O)OCNC(C)=O + ClCl → CC(=O)NCNC(=O)OC(Cl)NC(C)=O + Cl | -115.2 | -109.2 |
| CC(=O)NCNC(=O)OCNC(C)=O + C → CC + CC(=O)NCNC(=O)OCNC=O | 37.5 | 36.8 |